Computed geometry (gas phase, Å, at the energy minimum):

**C=C[C@@H](O/C=C/CC#N)C1CC1, C10H13NO**

Rotational constants (GHz): 1.753, 0.444, 0.394

25
C=C[C@@H](O/C=C/CC#N)C1CC1 C10H13NO
C -1.762 1.478 1.171
C -0.920 0.510 1.520
C 0.334 0.146 0.777
O 0.467 0.850 -0.455
C -0.223 0.393 -1.524
C -1.133 -0.582 -1.555
C -1.823 -1.023 -2.818
C -1.411 -0.270 -4.002
N -1.075 0.335 -4.927
C 1.552 0.459 1.597
C 2.814 -0.305 1.339
C 2.020 -0.567 2.589
H -2.626 1.705 1.778
H -1.605 2.061 0.275
H -1.089 -0.062 2.426
H 0.335 -0.931 0.563
H 0.060 0.936 -2.416
H -1.446 -1.091 -0.655
H -1.631 -2.080 -3.013
H -2.905 -0.917 -2.717
H 1.644 1.499 1.879
H 3.751 0.220 1.432
H 2.785 -1.053 0.560
H 1.470 -1.494 2.649
H 2.417 -0.216 3.529

**C=C[C@@H](O/C=C\CC#N)C1CC1, C10H13NO**

Rotational constants (GHz): 1.483, 0.446, 0.363

25
C=C[C@@H](O/C=C\CC#N)C1CC1 C10H13NO
C 1.583 -2.764 0.082
C 0.430 -2.129 -0.113
C 0.124 -0.779 0.458
O -0.210 0.150 -0.587
C 0.816 0.471 -1.417
C 0.732 1.487 -2.274
C -0.486 2.360 -2.381
C -0.150 3.780 -2.242
N 0.131 4.896 -2.139
C -1.047 -0.811 1.390
C -0.795 -1.134 2.833
C -1.174 0.263 2.428
H 1.764 -3.749 -0.324
H 2.377 -2.313 0.664
H -0.360 -2.583 -0.701
H 1.002 -0.403 0.997
H 1.698 -0.154 -1.357
H 1.574 1.686 -2.919
H -0.981 2.230 -3.345
H -1.202 2.094 -1.606
H -1.961 -1.187 0.950
H 0.229 -1.312 3.130
H -1.527 -1.732 3.352
H -2.164 0.613 2.672
H -0.404 1.020 2.449

**C=C[C@@H](O/C=C\CC#N)C1CCC1, C11H15NO**

Rotational constants (GHz): 1.324, 0.359, 0.313

28
C=C[C@@H](O/C=C\CC#N)C1CCC1 C11H15NO
C 3.034 -0.327 0.338
C 1.853 -0.465 -0.261
C 0.547 -0.188 0.412
O -0.225 0.760 -0.342
C 0.284 2.018 -0.374
C -0.208 2.956 -1.182
C -1.335 2.695 -2.140
C -0.968 3.038 -3.518
N -0.668 3.319 -4.598
C -0.309 -1.424 0.525
C 0.175 -2.558 1.454
C -1.297 -2.774 1.872
C -1.604 -1.349 1.360
H 3.105 0.024 1.359
H 3.958 -0.564 -0.170
H 1.791 -0.812 -1.287
H 0.728 0.222 1.413
H 1.102 2.221 0.305
H 0.225 3.944 -1.144
H -2.217 3.280 -1.878
H -1.615 1.644 -2.106
H -0.518 -1.806 -0.476
H 0.715 -3.388 1.005
H 0.765 -2.156 2.278
H -1.499 -2.994 2.917
H -1.776 -3.528 1.250
H -2.539 -1.177 0.834
H -1.503 -0.611 2.157

**C=C[C@@H](O/C=C/CC#N)[S@](C)=O, C8H11NO2S**

Rotational constants (GHz): 1.384, 0.384, 0.327

23
C=C[C@@H](O/C=C/CC#N)[S@](C)=O C8H11NO2S
C -0.879 -2.907 1.069
C -0.158 -2.069 1.810
C 0.351 -0.754 1.331
O 0.008 -0.542 -0.007
C 0.726 0.418 -0.668
C 0.433 0.734 -1.925
C 1.210 1.787 -2.659
C 1.863 1.253 -3.860
N 2.362 0.820 -4.808
S -0.278 0.599 2.437
C -1.967 0.583 1.838
O 0.343 1.850 1.935
H -1.128 -2.674 0.044
H -1.221 -3.846 1.478
H 0.092 -2.311 2.836
H 1.434 -0.674 1.474
H 1.513 0.896 -0.100
H -0.379 0.238 -2.437
H 1.975 2.216 -2.013
H 0.560 2.604 -2.974
H -1.957 0.769 0.767
H -2.424 -0.377 2.068
H -2.478 1.385 2.363

**C=C[C@@H](O/C=C\CC#N)[S@@](C)=O, C8H11NO2S**

Rotational constants (GHz): 1.178, 0.540, 0.517

23
C=C[C@@H](O/C=C\CC#N)[S@@](C)=O C8H11NO2S
C -1.834 -1.909 -0.346
C -1.168 -1.813 0.803
C 0.116 -1.088 0.965
O 0.532 -0.498 -0.241
C 1.843 -0.132 -0.298
C 2.290 0.596 -1.318
C 1.375 1.063 -2.421
C 0.358 1.999 -1.930
N -0.444 2.724 -1.521
S -0.008 0.215 2.288
C -1.375 1.133 1.592
O -0.500 -0.506 3.488
H -1.459 -1.461 -1.253
H -2.770 -2.445 -0.393
H -1.548 -2.251 1.717
H 0.887 -1.753 1.366
H 2.477 -0.474 0.511
H 3.334 0.860 -1.348
H 0.851 0.219 -2.871
H 1.940 1.556 -3.208
H -1.554 1.961 2.273
H -2.249 0.489 1.536
H -1.094 1.513 0.611

**C=C[C@@H](O/C=C\CC#N)[S@](C)=O, C8H11NO2S**

Rotational constants (GHz): 1.122, 0.552, 0.522

23
C=C[C@@H](O/C=C\CC#N)[S@](C)=O C8H11NO2S
C -0.863 -3.331 0.634
C -0.739 -2.005 0.629
C -0.006 -1.256 -0.428
O -0.493 0.061 -0.466
C -0.180 0.810 -1.565
C -0.571 2.081 -1.616
C -1.328 2.730 -0.487
C -0.543 2.785 0.752
N 0.080 2.807 1.726
S 1.818 -1.312 -0.093
C 1.791 -0.362 1.427
O 2.448 -0.452 -1.125
H -1.366 -3.840 1.441
H -0.464 -3.938 -0.168
H -1.138 -1.399 1.432
H -0.088 -1.732 -1.409
H 0.392 0.322 -2.340
H -0.317 2.663 -2.487
H -2.242 2.178 -0.265
H -1.614 3.746 -0.750
H 2.834 -0.220 1.698
H 1.308 0.598 1.258
H 1.281 -0.933 2.201